**Bonds broken and formed, calculated (isolated molecules, 298.15 K, bond dissociation enthalpies in kcal/mol, from a machine-learned potential, ±0.5 kcal/mol)**

C=CC(F)OC(=O)CC#CC + S (hydrogen sulfide) → CC#CCS + C=CC(F)OC=O; broken C-C in C=CC(F)OC(=O)CC#CC 80.2, S-H in S (hydrogen sulfide) 90.9; formed C-S in CC#CCS 61.4, C-H in C=CC(F)OC=O 98.9; ΔH 171.1 - 160.3 = 10.8 kcal/mol